Computed positions (Å) and forces (meV/Å, ±9), a distorted molecule. Atoms in the order of the SMILES, hydrogens last

C#CCC(O)(O)CC#N:

Energy above the relaxed shape: 334 meV

16
positions, forces
C 1.256 -1.169 2.753 977 -1455 1083
C 0.833 -0.340 2.003 -585 1431 -987
C 0.242 0.653 1.068 -96 -869 744
C -0.051 -0.033 -0.258 -841 1182 -1635
O 1.184 -0.244 -0.859 371 -375 -514
O -0.800 -1.192 -0.166 889 -910 1265
C -0.953 0.939 -1.152 1609 -1111 1421
C -1.009 0.462 -2.492 -781 -2403 -4940
N -1.070 -0.023 -3.590 375 1885 4052
H 1.742 -1.916 3.378 -540 682 -495
H -0.709 0.991 1.496 231 115 -80
H 0.913 1.497 0.898 -94 -128 99
H 1.075 -0.728 -1.700 -154 330 600
H -0.285 -1.762 0.463 -807 427 -746
H -0.472 1.876 -1.145 563 1246 -18
H -1.890 1.037 -0.671 -1117 -49 150

Bond to hydrogen, length, relaxed length, force on H away from its neighbour:
C1–H10 1.088 1.061 -993
C3–H11 1.096 1.090 -196
C3–H12 1.092 1.088 -172
O5–H13 0.976 0.964 -663
O6–H14 0.993 0.964 -1136
C7–H15 1.053 1.089 1365
C7–H16 1.058 1.088 1053